Calculated positions (Å) and forces (meV/Å, ±9), distorted molecules. Atoms in the order of the SMILES, hydrogens last

C=C[C@H](Cc1ccccc1)S/C=C\CF

Energy above the relaxed shape: 1104 meV

C1: at (2.516, 1.615, -3.069); force (0, -5, -26)
C2: at (1.819, 0.495, -2.886); force (2, 32, -10)
C3: at (0.824, 0.253, -1.790); force (-175, 43, 236)
C4: at (0.515, 1.483, -0.932); force (-27, -384, 1786)
C5: at (-0.465, 1.179, 0.288); force (-3928, 1774, -14018)
C6: at (-1.853, 1.038, -0.216); force (963, -321, 2420)
C7: at (-2.793, 0.683, 0.744); force (55, 238, -1155)
C8: at (-2.401, 0.485, 2.064); force (748, 0, 731)
C9: at (-1.069, 0.662, 2.420); force (-1147, -354, 857)
C10: at (-0.134, 1.024, 1.458); force (3214, -1029, 8833)
S11: at (1.460, -1.147, -0.798); force (15, -11, -8)
C12: at (-0.041, -1.895, -0.286); force (14, 31, -27)
C13: at (-0.219, -2.474, 0.904); force (-36, -23, 27)
C14: at (0.787, -2.486, 1.999); force (-19, -28, 22)
F15: at (0.141, -2.322, 3.223); force (11, -4, -18)
H16: at (3.212, 1.699, -3.892); force (-2, -4, 13)
H17: at (2.414, 2.473, -2.421); force (2, 1, 8)
H18: at (1.967, -0.340, -3.561); force (-9, 0, 3)
H19: at (-0.103, -0.115, -2.237); force (-6, -29, -18)
H20: at (0.158, 2.273, -1.598); force (-278, -27, 281)
H21: at (1.437, 1.834, -0.468); force (217, 60, -187)
H22: at (-2.163, 1.185, -1.243); force (403, 77, 25)
H23: at (-3.830, 0.559, 0.463); force (-73, -16, 21)
H24: at (-3.129, 0.197, 2.810); force (32, 4, 1)
H25: at (-0.756, 0.502, 3.442); force (-49, -16, 0)
H26: at (0.906, 1.147, 1.733); force (32, -51, 208)
H27: at (-0.825, -1.927, -1.032); force (-3, 5, 4)
H28: at (-1.153, -2.986, 1.105); force (22, 12, -3)
H29: at (1.504, -1.675, 1.881); force (21, 16, -4)
H30: at (1.323, -3.435, 2.051); force (0, 11, 2)

C#CCC[C@H](F)C(=O)O

Energy above the relaxed shape: 1259 meV

C1: at (1.184, 1.634, 2.422); force (-468, 158, 862)
C2: at (1.304, 1.321, 1.270); force (-424, -500, -219)
C3: at (1.384, 0.836, -0.081); force (3523, 1855, -3147)
C4: at (0.166, 0.416, -0.824); force (-3471, 1783, 2892)
C5: at (-0.547, -0.715, -0.077); force (584, -373, 548)
F6: at (0.348, -1.836, -0.071); force (-696, 327, -192)
C7: at (-1.899, -1.109, -0.718); force (1448, 2394, 1865)
O8: at (-2.757, -0.276, -0.688); force (-711, -283, -483)
O9: at (-1.976, -2.317, -1.159); force (-9151, 2533, -1475)
H10: at (0.925, 1.858, 3.435); force (314, 74, -248)
H11: at (2.150, 0.050, -0.211); force (-262, 197, 575)
H12: at (1.877, 1.711, -0.769); force (-1068, -1727, 1658)
H13: at (0.305, 0.207, -1.838); force (545, -506, -1427)
H14: at (-0.575, 1.305, -0.761); force (933, -1399, -310)
H15: at (-0.705, -0.471, 1.022); force (53, -134, -1482)
H16: at (-1.214, -2.667, -1.115); force (8851, -4400, 586)

C=C(/C=C\c1ccc(C)cc1)CC(C)=O

Energy above the relaxed shape: 5312 meV

C1: at (-2.963, -2.980, -0.299); force (17667, -4821, 768)
C2: at (-1.723, -2.216, -0.227); force (-9399, 704, 180)
C3: at (-0.498, -2.739, -0.171); force (5566, -2783, -936)
C4: at (0.786, -2.234, -0.030); force (-2482, 759, -87)
C5: at (1.080, -0.804, 0.230); force (1437, 1333, 3508)
C6: at (0.740, -0.225, 1.647); force (4184, 2220, -8931)
C7: at (1.141, 1.100, 1.808); force (-361, -3786, -416)
C8: at (1.981, 1.718, 0.940); force (-414, 3303, -1335)
C9: at (2.325, 3.157, 1.187); force (2383, -730, 4437)
C10: at (2.302, 1.236, -0.307); force (-2082, -2812, 3672)
C11: at (1.949, -0.025, -0.612); force (-2819, -4166, -950)
C12: at (-2.046, -0.779, -0.208); force (126, 1894, 3018)
C13: at (-1.443, -0.054, -1.271); force (724, -1549, -5157)
C14: at (-1.348, 1.375, -1.278); force (1695, 2037, -2895)
O15: at (-1.111, -0.683, -2.285); force (221, 477, 625)
H16: at (-2.722, -4.089, -0.288); force (-609, 1194, -92)
H17: at (-3.821, -2.790, -0.336); force (-12465, 3967, -536)
H18: at (-0.426, -3.764, -0.563); force (-386, 44, 743)
H19: at (1.537, -2.991, -0.138); force (651, 210, -119)
H20: at (0.245, -0.901, 2.126); force (-3130, -3103, 3822)
H21: at (0.817, 1.502, 2.673); force (-618, 2003, 2716)
H22: at (3.387, 3.126, 1.652); force (-1093, 330, -1244)
H23: at (2.281, 3.875, 0.441); force (-42, 784, -1743)
H24: at (1.844, 3.593, 2.087); force (-468, -424, -644)
H25: at (2.825, 1.669, -0.991); force (3201, 3427, -3573)
H26: at (2.083, -0.512, -1.618); force (348, 873, 1016)
H27: at (-1.640, -0.200, 0.656); force (-326, -832, 229)
H28: at (-3.110, -0.493, -0.191); force (147, -593, -68)
H29: at (-0.541, 1.714, -0.738); force (1654, 489, 2318)
H30: at (-2.193, 1.864, -0.995); force (-2482, 1234, 1300)
H31: at (-1.022, 1.925, -2.226); force (-824, -1682, 374)

FC(F)(F)[C@H]1CC[C@H]1C(F)(F)F

Energy above the relaxed shape: 1488 meV

F1: at (-1.679, -0.788, 1.739); force (1166, 930, 241)
C2: at (-1.071, 0.353, 1.410); force (844, 17, 1670)
F3: at (-1.861, 1.357, 1.821); force (1361, -765, 184)
F4: at (0.394, 0.456, 2.342); force (-4229, -214, -2663)
C5: at (-0.845, 0.473, -0.074); force (974, 18, 342)
C6: at (0.144, 1.615, -0.425); force (47, 53, -17)
C7: at (1.255, 0.562, -0.634); force (48, -5, -7)
C8: at (0.149, -0.502, -0.758); force (50, 11, -31)
C9: at (0.411, -1.898, -0.268); force (124, -17, 157)
F10: at (0.861, -1.947, 0.986); force (-64, 10, -95)
F11: at (-0.689, -2.656, -0.334); force (-65, -21, -12)
F12: at (1.342, -2.477, -1.042); force (-24, 20, -26)
H13: at (-1.833, 0.515, -0.526); force (-88, -15, 209)
H14: at (-0.142, 2.102, -1.353); force (-22, -17, -12)
H15: at (0.303, 2.366, 0.343); force (-2, -31, 21)
H16: at (1.842, 0.417, 0.269); force (-48, 9, 47)
H17: at (1.916, 0.682, -1.487); force (-44, 3, -10)
H18: at (-0.158, -0.609, -1.797); force (-28, 15, 2)

C=C[C@H](N/C=C\C(C)(C)C)[S@@](C)=O

Energy above the relaxed shape: 6535 meV

C1: at (-1.649, 3.143, 2.312); force (3892, 7614, 5033)
C2: at (-1.519, 2.023, 1.741); force (-9686, 3210, -4138)
C3: at (-0.560, 1.137, 1.869); force (-5061, -9730, -6183)
N4: at (-0.506, 0.376, 0.489); force (-279, -3026, 4989)
C5: at (-0.003, 0.969, -0.581); force (2674, 2001, -1260)
C6: at (0.879, 0.492, -1.513); force (-1682, 2637, -54)
C7: at (1.411, -0.866, -1.799); force (892, 2992, -4056)
C8: at (2.955, -0.594, -2.275); force (-1794, -2768, 7379)
C9: at (0.718, -1.336, -3.128); force (-3413, -2870, 7818)
C10: at (1.283, -1.859, -0.759); force (255, 2830, 3047)
S11: at (-1.086, -0.300, 3.025); force (-3054, 4429, 1743)
C12: at (-2.795, -0.586, 2.415); force (-1532, -1847, 906)
O13: at (-0.259, -1.426, 2.814); force (2131, -3230, -1459)
H14: at (-2.370, 4.038, 2.371); force (714, -2189, -707)
H15: at (-0.579, 3.520, 2.904); force (-2959, -957, -1086)
H16: at (-2.595, 2.050, 1.019); force (3240, -1762, 1556)
H17: at (0.260, 1.370, 2.197); force (8864, 2841, 3440)
H18: at (-0.066, -0.532, 0.747); force (-507, 762, -738)
H19: at (-0.158, 2.057, -0.467); force (-98, -426, -1029)
H20: at (0.993, 1.336, -2.265); force (456, -1516, 537)
H21: at (3.112, 0.055, -2.996); force (321, 2887, -3501)
H22: at (3.314, -1.571, -2.418); force (904, -1144, -860)
H23: at (3.482, -0.253, -1.305); force (-568, -215, -1562)
H24: at (0.927, -0.769, -3.850); force (982, 5059, -5635)
H25: at (1.200, -2.209, -3.328); force (750, -3051, -729)
H26: at (-0.398, -1.480, -2.871); force (1706, 169, -971)
H27: at (0.330, -2.163, -0.475); force (-2069, -115, 126)
H28: at (1.771, -1.540, 0.178); force (-117, 155, -204)
H29: at (1.752, -2.693, -0.979); force (2461, -4209, -1473)
H30: at (-2.900, -0.798, 1.352); force (638, -312, -79)
H31: at (-3.541, 0.267, 2.544); force (1324, -1053, 680)
H32: at (-3.106, -1.607, 3.038); force (614, 2837, -1529)

O=[N+]([O-])c1ccc([C@H]2CCC=C2CF)cc1

Energy above the relaxed shape: 774 meV

O1: at (3.701, 0.108, -3.420); force (4, -1, 2)
N2: at (2.992, 1.062, -3.129); force (8, -5, -12)
O3: at (3.138, 2.195, -3.563); force (-9, -7, 9)
C4: at (1.888, 0.826, -2.193); force (-7, 5, 8)
C5: at (1.709, -0.449, -1.675); force (-15, 27, -4)
C6: at (0.663, -0.661, -0.790); force (33, -33, -11)
C7: at (-0.198, 0.379, -0.430); force (-11, 13, 12)
C8: at (-1.322, 0.138, 0.551); force (-3, 9, -61)
C9: at (-2.215, -1.086, 0.226); force (-6, 32, -7)
C10: at (-1.804, -2.203, 1.208); force (72, -5, -66)
C11: at (-1.042, -1.464, 2.269); force (1, -47, 153)
C12: at (-0.777, -0.203, 1.922); force (-211, 873, 116)
C13: at (0.028, 0.775, 2.698); force (-1361, 1574, 64)
F14: at (-0.839, 2.192, 2.896); force (2196, -3582, -522)
C15: at (0.016, 1.647, -0.967); force (2, 3, -8)
C16: at (1.061, 1.883, -1.853); force (0, -3, -2)
H17: at (2.379, -1.242, -1.966); force (13, -13, -5)
H18: at (0.518, -1.648, -0.371); force (-1, 9, -3)
H19: at (-1.919, 1.050, 0.602); force (22, -7, 40)
H20: at (-3.254, -0.815, 0.402); force (14, -8, -3)
H21: at (-2.125, -1.386, -0.817); force (0, -8, 15)
H22: at (-1.172, -2.960, 0.735); force (-12, 8, 12)
H23: at (-2.668, -2.731, 1.611); force (20, 13, 31)
H24: at (-0.720, -1.919, 3.196); force (-19, -8, 22)
H25: at (0.276, 0.391, 3.685); force (-326, 535, 133)
H26: at (0.946, 1.039, 2.168); force (-398, 638, 69)
H27: at (-0.638, 2.461, -0.687); force (-7, 1, 16)
H28: at (1.238, 2.859, -2.276); force (0, -13, 5)